Computed acidities of Cc1ccc(C#N)[nH]1 (isolated molecules, 298.15 K, ±0.5 kcal/mol):

ion formed,atom,deprotonation enthalpy (kcal/mol)
Cc1ccc(C#N)[n-]1,N,339.8